Calculated bonds broken and formed (isolated molecules, 298.15 K, bond dissociation enthalpies in kJ/mol, machine-learned potential, ±2 kJ/mol):

CN(C)C1=CCCC1 + chlorine (ClCl) → hydrogen chloride (Cl) + CN(C)C1=CCCC1Cl: ΔH -132 kJ/mol
  broken: H-C in CN(C)C1=CCCC1 361, Cl-Cl in chlorine (ClCl) 242
  formed: H-Cl in hydrogen chloride (Cl) 431, C-Cl in CN(C)C1=CCCC1Cl 304

CSc1cccc2ccc(Cl)cc12 + hydrogen ([H][H]) → Sc1cccc2ccc(Cl)cc12 + methane (C): ΔH -59 kJ/mol
  broken: S-C in CSc1cccc2ccc(Cl)cc12 273, H-H in hydrogen ([H][H]) 435
  formed: S-H in Sc1cccc2ccc(Cl)cc12 329, C-H in methane (C) 438